**Bond dissociation enthalpies, calculated (gas phase, 298.15 K, some bonds left out, machine-learned potential, ±1.8 kJ/mol)**

**CC1CC1=O**

bond	radicals formed	bond dissociation enthalpy (kJ/mol)
C-H	[CH2]C1CC1=O + hydrogen atom, [H]	412
C-H	C[C]1CC1=O + hydrogen atom, [H]	402

**NCc1cccc(NC(=O)CC(N)=O)c1**

bond	radicals formed	bond dissociation enthalpy (kJ/mol)
N-H	[NH]C(=O)CC(=O)Nc1cccc(CN)c1 + hydrogen atom, [H]	478
C-H	NCc1cc[c]c(NC(=O)CC(N)=O)c1 + hydrogen atom, [H]	475
C-H	NCc1[c]ccc(NC(=O)CC(N)=O)c1 + hydrogen atom, [H]	473
C-N	NCc1c[c]ccc1 + [NH]C(=O)CC(N)=O	472
C-H	NCc1c[c]cc(NC(=O)CC(N)=O)c1 + hydrogen atom, [H]	470
C-H	NCc1[c]c(NC(=O)CC(N)=O)ccc1 + hydrogen atom, [H]	470
C-N	NCc1cccc(NC(=O)C[C]=O)c1 + amino radical, [NH2]	426
N-H	[NH]Cc1cccc(NC(=O)CC(N)=O)c1 + hydrogen atom, [H]	417
N-H	NCc1cccc([N]C(=O)CC(N)=O)c1 + hydrogen atom, [H]	409
C-C	[CH2]N + NC(=O)CC(=O)Nc1c[c]ccc1	398
C-H	NCc1cccc(NC(=O)[CH]C(N)=O)c1 + hydrogen atom, [H]	385
C-N	[NH]c1cccc(CN)c1 + NC(=O)C[C]=O	361
C-C	NCc1cccc(N[C]=O)c1 + [CH2]C(N)=O	360
C-C	[CH2]C(=O)Nc1cccc(CN)c1 + N[C]=O	358
C-H	N[CH]c1cccc(NC(=O)CC(N)=O)c1 + hydrogen atom, [H]	336
C-N	amino radical, [NH2] + [CH2]c1cccc(NC(=O)CC(N)=O)c1	306

**CC(O)S(C)=O**

bond	radicals formed	bond dissociation enthalpy (kJ/mol)
C-H	[CH2]S(=O)C(C)O + hydrogen atom, [H]	427
C-H	[CH2]C(O)S(C)=O + hydrogen atom, [H]	426
C-O	C[CH]S(C)=O + hydroxyl radical, [OH]	405
C-H	C[C](O)S(C)=O + hydrogen atom, [H]	385
C-C	methyl radical, [CH3] + CS(=O)[CH]O	361
C-S	CC(O)[S]=O + methyl radical, [CH3]	237
C-S	C[CH]O + C[S]=O	224